## Electron affinities of radicals, calculated (isolated molecules, 298.15 K, machine-learned potential, ±1.8 kJ/mol)

radical: anion; electron affinity (kJ/mol)
- [NH]c1ccccn1: [NH-]c1ccccn1; 192.5